**Conformers, computed (isolated molecules, atoms numbered as in the SMILES, hydrogens last, ±0.004 eV)**

C=C/C=C(/N)C(=O)F

conformer	shape	ΔE (eV)
1	C1-C2-C3-C4 179°; C3-C4-N5-H13 -26°; C3-C4-C6-O7 172°	0.000
2	C1-C2-C3-C4 -46°; C3-C4-N5-H13 -164°; C3-C4-C6-O7 166°	0.233
3	C1-C2-C3-C4 48°; C3-C4-N5-H13 152°; C3-C4-C6-O7 21°	0.313

14
C=C/C=C(/N)C(=O)F conformer 1, 0.000 eV
C -2.60 0.13 -0.74
C -1.37 0.53 -0.38
C -0.31 -0.43 -0.13
C 0.98 -0.23 0.21
N 1.88 -1.28 0.38
C 1.64 1.07 0.43
O 2.74 1.22 0.86
F 0.90 2.14 0.09
H -2.84 -0.92 -0.85
H -3.39 0.84 -0.92
H -1.17 1.58 -0.28
H -0.61 -1.47 -0.23
H 1.47 -2.16 0.63
H 2.69 -1.04 0.93

14
C=C/C=C(/N)C(=O)F conformer 2, 0.233 eV
C -1.68 -0.25 1.50
C -1.06 -1.13 0.70
C 0.24 -0.95 0.08
C 0.74 0.12 -0.58
N 2.06 0.19 -1.03
C -0.03 1.32 -1.00
O 0.46 2.35 -1.35
F -1.35 1.17 -1.01
H -1.24 0.71 1.72
H -2.63 -0.48 1.94
H -1.52 -2.11 0.56
H 0.93 -1.78 0.19
H 2.35 1.12 -1.27
H 2.72 -0.29 -0.45

14
C=C/C=C(/N)C(=O)F conformer 3, 0.313 eV
C 1.98 -0.98 0.58
C 1.19 -0.13 1.23
C 0.17 0.73 0.61
C -0.79 0.42 -0.28
N -1.71 1.35 -0.76
C -1.04 -0.97 -0.73
O -0.77 -2.00 -0.23
F -1.72 -0.97 -1.92
H 2.72 -1.56 1.12
H 1.90 -1.13 -0.48
H 1.33 0.02 2.29
H 0.19 1.77 0.93
H -2.05 1.16 -1.69
H -1.40 2.31 -0.67

COC(=O)[C@H]1C[C@@H](CO)OC1=O

conformer	shape	ΔE (eV)
1	C1-O2-C3-O4 -3°; O2-C3-C5-C6 150°; C6-C7-C8-O9 55°; C7-C8-O9-H22 63°	0.000
2	C1-O2-C3-O4 -4°; O2-C3-C5-C6 152°; C6-C7-C8-O9 180°; C7-C8-O9-H22 -60°	0.000
3	C1-O2-C3-O4 3°; O2-C3-C5-C6 -57°; C6-C7-C8-O9 55°; C7-C8-O9-H22 63°	0.024
4	C1-O2-C3-O4 4°; O2-C3-C5-C6 -55°; C6-C7-C8-O9 180°; C7-C8-O9-H22 -60°	0.044

CC(C)(C)c1ccc(N)c2c(F)cc(C(=O)OC#N)c(S)c12

conformer	shape	ΔE (eV)
1	C1-C2-C5-C6 -80°; C7-C8-N9-H34 159°; C13-C14-C15-O16 174°; C14-C15-O17-C18 -179°; C14-C20-S21-H37 -15°	0.000
2	C1-C2-C5-C6 -82°; C7-C8-N9-H34 156°; C13-C14-C15-O16 49°; C14-C15-O17-C18 -177°; C14-C20-S21-H37 56°	0.118
3	C1-C2-C5-C6 -35°; C7-C8-N9-H34 -18°; C13-C14-C15-O16 -61°; C14-C15-O17-C18 1°; C14-C20-S21-H37 -54°	0.152

CC(C)(C)[C@@H]1CC[C@H](CF)CC1

conformer	shape	ΔE (eV)
1	C1-C2-C5-C6 -176°; C7-C8-C9-F10 61°; C2 on C5 equatorial; C9 on C8 axial	0.000
2	C1-C2-C5-C6 -58°; C7-C8-C9-F10 -64°; C2 on C5 equatorial; C9 on C8 axial	0.047
3	C1-C2-C5-C6 70°; C7-C8-C9-F10 64°	0.147
4	C1-C2-C5-C6 72°; C7-C8-C9-F10 -58°	0.174

CC(C)(C)[C@@H]1CC[C@@H](CF)CC1

conformer	shape	ΔE (eV)
1	C1-C2-C5-C6 62°; C7-C8-C9-F10 62°; C2 on C5 equatorial; C9 on C8 equatorial	0.000
2	C1-C2-C5-C6 -49°; C7-C8-C9-F10 -54°	0.234
3	C1-C2-C5-C6 71°; C7-C8-C9-F10 -174°	0.270

CO[C@H]1CCC=C1S

conformer	shape	ΔE (eV)
1	C1-O2-C3-C4 74°; C6-C7-S8-H18 155°	0.000
2	C1-O2-C3-C4 -62°; C6-C7-S8-H18 158°	0.031
3	C1-O2-C3-C4 -59°; C6-C7-S8-H18 170°	0.037
4	C1-O2-C3-C4 81°; C6-C7-S8-H18 143°	0.051
5	C1-O2-C3-C4 -62°; C6-C7-S8-H18 -3°	0.084

18
CO[C@H]1CCC=C1S conformer 1, 0.000 eV
C -1.26 -1.74 -1.32
O -1.10 -1.10 -0.07
C 0.13 -0.41 0.02
C 0.19 0.89 -0.80
C 1.00 1.87 0.06
C 0.82 1.33 1.45
C 0.34 0.08 1.43
S 0.13 -0.99 2.80
H -0.44 -2.45 -1.50
H -1.28 -1.02 -2.14
H -2.20 -2.27 -1.29
H 0.94 -1.10 -0.26
H 0.61 0.75 -1.80
H -0.83 1.25 -0.91
H 2.05 1.87 -0.22
H 0.64 2.90 -0.03
H 1.09 1.87 2.35
H -0.83 -1.72 2.22

18
CO[C@H]1CCC=C1S conformer 2, 0.031 eV
C -0.72 0.65 -1.76
O -0.03 -0.58 -1.64
C 0.44 -0.87 -0.33
C 1.47 0.13 0.23
C 0.78 0.91 1.37
C -0.49 0.13 1.61
C -0.67 -0.84 0.70
S -2.02 -1.94 0.60
H -1.64 0.66 -1.17
H -0.97 0.76 -2.81
H -0.09 1.49 -1.46
H 0.86 -1.87 -0.43
H 2.31 -0.43 0.62
H 1.85 0.78 -0.56
H 0.54 1.94 1.09
H 1.40 0.96 2.26
H -1.18 0.35 2.41
H -1.84 -2.22 -0.70

18
CO[C@H]1CCC=C1S conformer 3, 0.037 eV
C -0.01 2.18 0.18
O -0.40 1.27 1.19
C -0.36 -0.10 0.81
C -1.25 -0.49 -0.38
C -0.50 -1.63 -1.10
C 0.93 -1.43 -0.66
C 1.00 -0.59 0.38
S 2.43 -0.17 1.30
H 0.89 1.84 -0.35
H -0.81 2.35 -0.55
H 0.21 3.12 0.68
H -0.67 -0.62 1.72
H -2.26 -0.77 -0.07
H -1.33 0.36 -1.06
H -0.62 -1.59 -2.18
H -0.86 -2.61 -0.77
H 1.76 -1.95 -1.09
H 1.85 0.83 1.96

18
CO[C@H]1CCC=C1S conformer 4, 0.051 eV
C 2.45 0.40 -0.14
O 1.30 -0.37 -0.43
C 0.23 -0.10 0.45
C -0.58 1.16 0.09
C -1.88 0.68 -0.58
C -1.91 -0.79 -0.27
C -0.78 -1.21 0.29
S -0.42 -2.84 0.82
H 2.80 0.20 0.88
H 2.25 1.47 -0.24
H 3.22 0.11 -0.85
H 0.62 -0.06 1.47
H -0.81 1.71 1.00
H 0.01 1.82 -0.55
H -1.86 0.84 -1.66
H -2.75 1.21 -0.20
H -2.74 -1.43 -0.52
H 0.86 -2.80 0.45